Geometry (computed, gas phase, Å, at the energy minimum)

CC(C)(C)N1CC[C@@]2(F)CC[C@@H]3CCC[C@]312, C14H24FN:

40
CC(C)(C)N1CC[C@@]2(F)CC[C@@H]3CCC[C@]312 C14H24FN
H 1.12 1.76 1.93
H 1.36 -2.08 -0.88
H 3.74 0.85 -0.51
C -0.47 -0.06 -0.31
C -1.64 1.32 -1.89
H -3.14 -2.10 0.36
C 2.82 0.30 -0.70
C -2.45 -0.15 1.13
H 2.53 2.31 1.03
H 0.05 0.04 -2.45
C 1.94 0.30 0.56
H -0.92 1.37 1.30
H -0.61 -3.43 -0.32
H -2.34 0.58 -2.27
H 1.59 -2.39 0.85
H -1.60 2.13 -2.62
C -0.48 -2.47 0.18
H 3.61 0.40 1.93
H 2.17 -0.38 2.60
H -2.01 -0.63 2.00
H 3.21 -1.24 1.46
C -1.45 0.83 0.52
N 0.72 -0.51 0.44
H 0.46 1.48 -1.52
C -2.07 1.81 -0.50
C -0.28 0.69 -1.64
H -0.80 -2.55 1.22
H -3.15 1.88 -0.39
H -3.37 0.34 1.45
C 2.78 -0.27 1.71
H 3.11 -0.72 -0.97
H -1.66 2.81 -0.33
H -3.31 -0.75 -0.77
F -1.34 -1.74 -1.88
H 0.96 2.25 0.24
C 1.61 1.74 0.96
C -2.68 -1.17 0.02
C -1.28 -1.39 -0.53
H 2.33 0.75 -1.56
C 0.93 -1.92 0.12

Rotational constants (GHz): 0.810, 0.499, 0.431

CC(C)(C)N1CC[C@@]2(F)CC[C@H]3CCC[C@@]312, C14H24FN:

40
CC(C)(C)N1CC[C@@]2(F)CC[C@H]3CCC[C@@]312 C14H24FN
C -1.97 0.96 -1.60
C 1.40 -2.22 1.31
C 2.75 -0.02 -0.71
H -1.35 0.28 -2.18
C -2.87 1.59 0.63
C -2.46 -0.78 0.12
H -0.14 -1.31 -1.54
C -0.08 2.15 0.60
H 1.95 -1.01 -2.45
H -3.52 -0.82 -0.17
C 2.04 -1.21 -1.39
H 1.82 -0.20 2.05
H -1.62 1.97 -1.80
H 2.60 -2.14 -1.27
H -3.89 1.46 0.26
H 1.23 -2.85 2.18
H 2.46 -2.31 1.05
H -3.00 0.88 -1.97
H -2.59 2.63 0.49
H -0.45 2.76 -0.23
H 0.88 -3.48 -0.42
H 3.45 0.49 -1.37
C 1.45 2.06 0.50
C 1.02 -0.76 1.58
C 0.61 -1.34 -0.76
H 0.16 -0.72 2.24
H -2.87 1.37 1.70
H -2.38 -1.05 1.17
H 3.28 -0.32 0.20
F 1.04 1.24 -1.62
C 0.54 -0.12 0.23
N -0.60 0.77 0.51
C 1.56 0.83 -0.37
C -1.93 0.63 -0.10
C 0.53 -2.59 0.11
H -0.40 2.63 1.53
H 1.89 2.94 0.05
H -1.94 -1.52 -0.48
H -0.49 -2.77 0.44
H 1.91 1.89 1.47

Rotational constants (GHz): 0.797, 0.537, 0.446

CC(C)(C)N1CC[C@@]2(F)CC[C@H]3CCC[C@]312, C14H24FN:

40
CC(C)(C)N1CC[C@@]2(F)CC[C@H]3CCC[C@]312 C14H24FN
H 2.38 -0.75 -0.30
C -2.24 1.57 -0.04
H -0.45 2.28 1.01
H -1.00 3.38 -0.25
H 1.69 2.47 -1.94
H 1.51 -1.64 3.15
H -2.62 1.38 0.96
H 1.23 0.68 -3.40
C 1.39 1.55 -1.43
H -3.36 -0.84 0.51
H 1.56 1.38 1.17
H -0.59 1.76 -1.97
H 2.87 -1.57 1.17
C -0.07 1.56 -1.02
H -0.20 -1.22 3.13
C -1.99 0.24 -0.79
C -1.31 -1.60 0.55
H 0.60 -1.60 -1.68
H -0.91 -2.47 0.01
C 1.41 0.33 -2.39
C -0.46 0.10 -0.79
C 1.40 0.62 1.92
C 0.24 -0.61 -1.95
C -2.53 -1.03 -0.17
N -0.36 -0.48 0.58
C 0.62 -1.61 2.52
H 2.37 -0.17 -2.38
H -1.55 -1.92 1.56
C 2.02 -1.37 0.51
H 0.66 0.99 2.63
H -2.99 2.13 -0.59
H 1.70 -2.33 0.10
C 0.90 -0.70 1.32
H -2.88 -1.70 -0.96
H 2.08 1.40 -0.60
H -0.46 -0.74 -2.78
H 2.33 0.45 2.45
F -2.48 0.38 -2.10
C -0.88 2.33 0.01
H 0.39 -2.63 2.23

Rotational constants (GHz): 0.739, 0.546, 0.458

CC(C)(C)N1CCC[C@@H](Cl)C1, C9H18ClN:

29
CC(C)(C)N1CCC[C@@H](Cl)C1 C9H18ClN
H -0.73 -2.65 -0.54
H -0.90 1.34 -1.36
H 1.24 2.34 1.97
H -1.11 2.63 0.15
H 1.70 -0.88 -0.14
H -1.69 -0.82 -2.15
H 1.38 2.18 0.23
Cl 1.37 -3.67 -0.66
H -2.23 1.46 0.88
H -0.59 -0.11 -3.33
C -0.15 0.92 1.14
H 0.47 -0.44 2.75
H -0.11 -2.56 -2.93
H 1.26 -1.53 -2.54
C -0.22 0.49 -1.31
C 0.67 -1.18 0.13
H 0.69 -1.58 1.13
H 2.03 0.92 1.29
N -0.27 -0.07 0.04
C 0.24 -1.78 -2.26
H -0.46 0.95 3.26
H -1.28 -0.38 2.44
H -1.29 2.58 1.89
C -0.36 0.21 2.48
C -1.26 1.96 1.00
H 0.79 0.85 -1.56
C 1.21 1.63 1.15
C 0.25 -2.28 -0.83
C -0.65 -0.54 -2.33

Rotational constants (GHz): 1.566, 0.581, 0.479

CC(C)(C)N1CCC[C@@]1(O)C(=O)C[C@H]1CCC[C@@H]1C(=O)O, C16H27NO4:

48
CC(C)(C)N1CCC[C@@]1(O)C(=O)C[C@H]1CCC[C@@H]1C(=O)O C16H27NO4
H 2.86 -1.95 2.35
H 1.82 -3.44 0.24
H -4.10 -0.94 -0.16
H 4.11 -0.11 0.40
C -1.99 1.16 -1.78
H 2.15 1.04 -0.83
C 1.87 1.49 0.12
C -4.36 0.95 -1.26
H 2.37 2.46 0.19
N 1.53 -0.64 1.30
O 2.49 -1.43 -0.76
H 0.09 -3.20 0.05
C 1.82 -1.59 2.37
C -1.12 -0.54 -0.08
H -1.14 1.70 -1.37
C 0.87 -2.73 2.05
O -0.85 1.82 -3.75
C 0.18 -0.82 -0.77
O 0.33 -0.67 -1.97
H -5.24 1.39 -0.80
H -3.17 2.68 -0.77
C 2.28 0.63 1.31
H 2.24 0.87 3.48
C -3.29 1.99 -1.61
H -0.95 0.24 0.66
C 3.80 0.43 1.29
H -0.79 1.63 -4.69
H -1.39 -1.43 0.51
H 2.18 -1.21 -1.65
H 4.14 -0.12 2.17
H -0.14 -2.46 2.36
C 1.90 1.39 2.58
H 1.63 -1.15 3.34
H 0.80 1.69 0.13
C 1.35 -1.38 0.06
C 0.98 -2.82 0.53
H 4.29 1.40 1.30
H -3.45 0.49 0.64
H -2.35 -0.95 -1.79
O -2.31 0.13 -3.93
H 0.82 1.51 2.64
H 2.37 2.37 2.58
C -1.74 0.94 -3.24
H 1.14 -3.67 2.54
C -3.59 0.01 -0.33
C -2.24 -0.17 -1.03
H -4.66 0.42 -2.16
H -3.53 2.58 -2.49

Rotational constants (GHz): 0.518, 0.191, 0.184

CC(C)(C)N1CCC[C@@H]1NN, C8H19N3:

30
CC(C)(C)N1CCC[C@@H]1NN C8H19N3
C -0.38 -0.03 -2.46
H -1.26 2.07 0.56
N 0.41 1.78 1.60
H 1.14 2.20 1.05
N -0.37 0.09 -0.02
H -1.35 2.51 2.14
H 0.24 -0.09 -3.35
C 0.49 -0.08 -1.21
C -1.06 -1.59 1.53
H -2.38 -0.50 0.22
H 1.89 -1.50 -2.07
H 0.96 2.03 -1.28
H 0.60 -2.26 -1.15
C 1.27 -1.40 -1.18
N -0.77 2.53 1.32
C 0.30 0.36 1.26
C 1.49 1.08 -1.29
H -1.09 -0.85 -2.50
H -0.94 0.91 -2.48
H -0.28 -2.34 1.40
H 2.04 1.00 -2.23
H 1.33 -0.01 1.25
H -1.92 -2.06 2.00
H 2.21 1.05 -0.48
H -1.33 0.23 2.64
H 0.10 -0.66 3.16
C -1.39 -0.95 0.19
C -0.51 -0.40 2.30
H 1.93 -1.45 -0.31
H -1.39 -1.67 -0.63

Rotational constants (GHz): 1.409, 1.000, 0.764